Computed forces (±0.2 kcal/mol/Å), one bond to hydrogen stretched or pressed. Atoms in the order of the SMILES, hydrogens last

molecule,bond,relaxed length (Å),length (Å),"force on H, away from its neighbour (kcal/mol/Å)",energy above the relaxed shape (kcal/mol)
CC/N=C(\C[S@](C)=O)OC,C10–H21,1.084,1.193,-62.7,3.8
CC(=O)NC/C(O)=C/O,N4–H13,1.002,1.103,-78.7,4.4